Electron affinities of radicals, computed (gas phase, 298.15 K, from a machine-learned potential, ±0.5 kcal/mol)

| radical | anion | electron affinity (kcal/mol) |
| --- | --- | --- |
| O=CCC(=O)[C](F)F | O=CCC(=O)[C-](F)F | 51.1 |
| N#C[CH]C[N+](=O)[O-] | N#C[CH-]C[N+](=O)[O-] | 56.8 |
| C=C(C)C1=CN=C[N]1 | C=C(C)c1cnc[n-]1 | 59.1 |
| O=C[CH]C(=O)C(F)F | O=C[CH-]C(=O)C(F)F | 77.3 |